Conformers, computed (gas phase, atoms numbered as in the SMILES, hydrogens last, from a machine-learned potential, ±0.1 kcal/mol):

COc1ccc(NC(=O)NC#N)cc1:

conformer: shape | ΔE (kcal/mol)
1: C1-O2-C3-C4 -179°; C5-C6-N7-C8 -175°; C6-N7-C8-O9 -1°; N7-C8-N10-C11 0° | 0.00
2: C1-O2-C3-C4 0°; C5-C6-N7-C8 -167°; C6-N7-C8-O9 -3°; N7-C8-N10-C11 -2° | 0.25
3: C1-O2-C3-C4 0°; C5-C6-N7-C8 -74°; C6-N7-C8-O9 -178°; N7-C8-N10-C11 -179° | 3.23
4: C1-O2-C3-C4 0°; C5-C6-N7-C8 -1°; C6-N7-C8-O9 1°; N7-C8-N10-C11 -179° | 4.61
5: C1-O2-C3-C4 -179°; C5-C6-N7-C8 0°; C6-N7-C8-O9 0°; N7-C8-N10-C11 180° | 4.98

COc1ccc(NC(=O)NC(=O)O)cc1:

1: C1-O2-C3-C4 180°; C5-C6-N7-C8 179°; C6-N7-C8-O9 0°; N7-C8-N10-C11 0°; C8-N10-C11-O12 0°; hydrogen bond N7-H···O12 1.88 Å | 0.00
2: C1-O2-C3-C4 0°; C5-C6-N7-C8 -180°; C6-N7-C8-O9 0°; N7-C8-N10-C11 0°; C8-N10-C11-O12 0°; hydrogen bond N7-H···O12 1.88 Å | 0.26
3: C1-O2-C3-C4 180°; C5-C6-N7-C8 178°; C6-N7-C8-O9 -1°; N7-C8-N10-C11 -179°; C8-N10-C11-O12 179°; hydrogen bond O13-H···O9 1.67 Å | 3.56
4: C1-O2-C3-C4 0°; C5-C6-N7-C8 -179°; C6-N7-C8-O9 0°; N7-C8-N10-C11 179°; C8-N10-C11-O12 -179°; hydrogen bond O13-H···O9 1.68 Å | 3.86

COc1ccc(NC(=O)NC(F)(F)F)cc1:

1: C1-O2-C3-C4 180°; C5-C6-N7-C8 174°; C6-N7-C8-O9 3°; N7-C8-N10-C11 33°; C8-N10-C11-F12 172° | 0.00
2: C1-O2-C3-C4 -180°; C5-C6-N7-C8 -172°; C6-N7-C8-O9 2°; N7-C8-N10-C11 35°; C8-N10-C11-F12 171° | 0.00
3: C1-O2-C3-C4 0°; C5-C6-N7-C8 175°; C6-N7-C8-O9 -4°; N7-C8-N10-C11 -36°; C8-N10-C11-F12 -170° | 0.26
4: C1-O2-C3-C4 180°; C5-C6-N7-C8 171°; C6-N7-C8-O9 -1°; N7-C8-N10-C11 -173°; C8-N10-C11-F12 57° | 2.41
5: C1-O2-C3-C4 180°; C5-C6-N7-C8 -12°; C6-N7-C8-O9 -1°; N7-C8-N10-C11 -173°; C8-N10-C11-F12 57° | 2.72

COc1ccc(NC(=O)NCC#N)cc1:

1: C1-O2-C3-C4 179°; C5-C6-N7-C8 117°; C6-N7-C8-O9 -176°; N7-C8-N10-C11 -172°; C8-N10-C11-C12 -150° | 0.00
2: C1-O2-C3-C4 180°; C5-C6-N7-C8 168°; C6-N7-C8-O9 1°; N7-C8-N10-C11 -170°; C8-N10-C11-C12 80° | 0.63
3: C1-O2-C3-C4 0°; C5-C6-N7-C8 166°; C6-N7-C8-O9 2°; N7-C8-N10-C11 -168°; C8-N10-C11-C12 81° | 0.93
4: C1-O2-C3-C4 -180°; C5-C6-N7-C8 170°; C6-N7-C8-O9 -1°; N7-C8-N10-C11 -172°; C8-N10-C11-C12 -178° | 1.06
5: C1-O2-C3-C4 0°; C5-C6-N7-C8 -169°; C6-N7-C8-O9 1°; N7-C8-N10-C11 172°; C8-N10-C11-C12 178° | 1.31